Conformers (calculated, gas phase, atoms numbered as in the SMILES, hydrogens last, ±0.004 eV)

C=CC[C@@H](C=C)N/C=C\C#N:

| conformer | shape | relative energy (eV) |
| --- | --- | --- |
| 1 | C1-C2-C3-C4 112°; C2-C3-C4-C5 180°; C3-C4-C5-C6 -116°; C3-C4-N7-C8 -177°; C4-N7-C8-C9 -162° | 0.000 |
| 2 | C1-C2-C3-C4 122°; C2-C3-C4-C5 174°; C3-C4-C5-C6 120°; C3-C4-N7-C8 159°; C4-N7-C8-C9 166° | 0.046 |
| 3 | C1-C2-C3-C4 -113°; C2-C3-C4-C5 -68°; C3-C4-C5-C6 114°; C3-C4-N7-C8 163°; C4-N7-C8-C9 -8° | 0.053 |
| 4 | C1-C2-C3-C4 112°; C2-C3-C4-C5 174°; C3-C4-C5-C6 3°; C3-C4-N7-C8 88°; C4-N7-C8-C9 -166° | 0.083 |

C=CC[C@@H](C=C)N/C=C/CCO:

| conformer | shape | relative energy (eV) |
| --- | --- | --- |
| 1 | C1-C2-C3-C4 116°; C2-C3-C4-C5 -63°; C3-C4-C5-C6 140°; C3-C4-N7-C8 68°; C4-N7-C8-C9 14° | 0.000 |
| 2 | C1-C2-C3-C4 118°; C2-C3-C4-C5 178°; C3-C4-C5-C6 -108°; C3-C4-N7-C8 158°; C4-N7-C8-C9 14° | 0.008 |
| 3 | C1-C2-C3-C4 113°; C2-C3-C4-C5 -67°; C3-C4-C5-C6 137°; C3-C4-N7-C8 63°; C4-N7-C8-C9 -144° | 0.015 |
| 4 | C1-C2-C3-C4 123°; C2-C3-C4-C5 180°; C3-C4-C5-C6 124°; C3-C4-N7-C8 -55°; C4-N7-C8-C9 -162° | 0.033 |
| 5 | C1-C2-C3-C4 -107°; C2-C3-C4-C5 -61°; C3-C4-C5-C6 -123°; C3-C4-N7-C8 177°; C4-N7-C8-C9 141° | 0.035 |

C=CC[C@@H](C=C)N/C=C/CCl:

| conformer | shape | relative energy (eV) |
| --- | --- | --- |
| 1 | C1-C2-C3-C4 119°; C2-C3-C4-C5 176°; C3-C4-C5-C6 115°; C3-C4-N7-C8 155°; C4-N7-C8-C9 19° | 0.000 |
| 2 | C1-C2-C3-C4 117°; C2-C3-C4-C5 180°; C3-C4-C5-C6 -106°; C3-C4-N7-C8 162°; C4-N7-C8-C9 13° | 0.016 |
| 3 | C1-C2-C3-C4 -107°; C2-C3-C4-C5 -63°; C3-C4-C5-C6 135°; C3-C4-N7-C8 69°; C4-N7-C8-C9 17° | 0.035 |
| 4 | C1-C2-C3-C4 -109°; C2-C3-C4-C5 -68°; C3-C4-C5-C6 -13°; C3-C4-N7-C8 66°; C4-N7-C8-C9 18° | 0.076 |
| 5 | C1-C2-C3-C4 -104°; C2-C3-C4-C5 -59°; C3-C4-C5-C6 -106°; C3-C4-N7-C8 68°; C4-N7-C8-C9 17° | 0.083 |

C=CC[C@@H](C=C)N/C=C\CCl:

| conformer | shape | relative energy (eV) |
| --- | --- | --- |
| 1 | C1-C2-C3-C4 115°; C2-C3-C4-C5 179°; C3-C4-C5-C6 -115°; C3-C4-N7-C8 176°; C4-N7-C8-C9 -163° | 0.000 |
| 2 | C1-C2-C3-C4 113°; C2-C3-C4-C5 175°; C3-C4-C5-C6 109°; C3-C4-N7-C8 167°; C4-N7-C8-C9 -166° | 0.019 |
| 3 | C1-C2-C3-C4 -115°; C2-C3-C4-C5 176°; C3-C4-C5-C6 131°; C3-C4-N7-C8 91°; C4-N7-C8-C9 -161° | 0.053 |
| 4 | C1-C2-C3-C4 119°; C2-C3-C4-C5 -60°; C3-C4-C5-C6 -117°; C3-C4-N7-C8 175°; C4-N7-C8-C9 -164° | 0.079 |
| 5 | C1-C2-C3-C4 106°; C2-C3-C4-C5 174°; C3-C4-C5-C6 -2°; C3-C4-N7-C8 -68°; C4-N7-C8-C9 154° | 0.091 |